Calculated proton affinities (isolated molecules, 298.15 K, machine-learned potential, ±0.5 kcal/mol)

CC(=O)NC(N)(O)Cc1cccs1:

ion formed: atom, proton affinity (kcal/mol)
CC(=O)NC([NH3+])(O)Cc1cccs1: N, 224.8
CC(=[OH+])NC(N)(O)Cc1cccs1: O, 221.4

CC(=O)NCC(N)(O)C1CCC1:

CC(=O)NCC([NH3+])(O)C1CCC1: N, 232.0

CC(=O)NCC(N)(O)CO:

CC(=O)NCC([NH3+])(O)CO: N, 229.6
CC(=[OH+])NCC(N)(O)CO: O, 221.4

CC(=O)OC(N)(O)CC(N)=O:

CC(=O)OC([NH3+])(O)CC(N)=O: N, 224.8
CC(=O)OC(N)(O)CC(N)=[OH+]: O, 219.9

CC(C)(C)C(C)(N)O:

CC(C)(C)C(C)([NH3+])O: N, 221.5

CC(C)(C)C(N)(O)CCF:

CC(C)(C)C([NH3+])(O)CCF: N, 224.3

CC(C)(C)CC(N)(O)C(N)=O:

CC(C)(C)CC([NH3+])(O)C(N)=O: N, 220.2
CC(C)(C)CC(N)(O)C(N)=[OH+]: O, 215.8

CC(C)C(N)(O)CC=O:

CC(C)C([NH3+])(O)CC=O: N, 220.7

CC(C)C(N)(O)CS(C)(=O)=O:

CC(C)C([NH3+])(O)CS(C)(=O)=O: N, 223.5

CC(C)C(N)(O)Cc1ccc(C#N)cc1:

CC(C)C([NH3+])(O)Cc1ccc(C#N)cc1: N, 217.4
CC(C)C(N)(O)Cc1ccc(C#[NH+])cc1: N, 199.6

CC(C)CC(N)(O)CO:

CC(C)CC([NH3+])(O)CO: N, 222.8

CC(C)CC(N)(O)P(C)C:

CC(C)CC(N)(O)[PH+](C)C: P, 232.9
CC(C)CC([NH3+])(O)P(C)C: N, 221.5